Relaxed molecules, calculated positions (pm). Atoms in the order of the SMILES, hydrogens last

18
C8H7FO2
O -257.9 9.1 185.3
C -171.0 -70.3 161.4
O -196.1 -195.0 116.7
C -23.1 -43.5 172.0
C 29.7 3.6 38.5
C 101.9 -82.3 -44.0
C 148.4 -40.0 -168.0
C 121.0 89.6 -207.7
F 165.8 131.6 -327.1
C 49.1 177.5 -128.8
C 3.5 133.4 -5.2
H -292.0 -201.8 107.2
H 28.1 -134.2 202.8
H -9.4 33.4 247.6
H 121.7 -183.5 -11.4
H 204.5 -105.3 -233.0
H 29.9 277.7 -163.9
H -53.7 200.3 57.7

Bonds of each atom but hydrogen, with their lengths:
O1: C2 120.1
C2: O1 120.1, O3 134.8, C4 150.7
O3: C2 134.8, H12 96.6
C4: C2 150.7, C5 151.1, H13 108.6, H14 108.7
C5: C4 151.1, C6 139.3, C11 139.4
C6: C5 139.3, C7 139.0, H15 108.1
C7: C6 139.0, C8 138.3, H16 107.9
C8: C7 138.3, F9 134.3, C10 138.3
F9: C8 134.3
C10: C8 138.3, C11 138.9, H17 107.9
C11: C5 139.4, C10 138.9, H18 108.2

Double bond: O1=C2
Aromatic bonds: C5:C6, C5:C11, C6:C7, C7:C8, C8:C10, C10:C11

SMILES: O=C(O)Cc1ccc(F)cc1

---

10
C3H3NO3
N -140.2 -264.0 -80.8
C -111.6 -167.9 -23.5
C -77.1 -48.2 52.4
C 27.6 34.6 -18.6
O 47.9 39.9 -136.7
O 95.0 107.3 71.8
O 189.9 193.1 6.4
H -42.1 -75.3 151.7
H -165.9 13.9 64.3
H 176.5 166.7 -87.0

Bonds of each atom but hydrogen, with their lengths:
N1: C2 115.5
C2: N1 115.5, C3 145.9
C3: C2 145.9, C4 151.2, H8 108.7, H9 109.0
C4: C3 151.2, O5 119.9, O6 134.2
O5: C4 119.9
O6: C4 134.2, O7 143.7
O7: O6 143.7, H10 98.0

Double bond: C4=O5
Triple bond: N1#C2

SMILES: N#CCC(=O)OO

---

31
C15H16
C -321.6 -66.6 -161.3
C -207.5 -42.5 -191.8
C -68.2 -11.9 -225.3
C -8.0 87.0 -127.8
C 85.6 55.3 -37.8
C 147.7 -79.1 -13.2
C 100.9 -138.8 117.7
C 191.6 -172.7 217.7
C 148.0 -227.9 337.8
C 12.4 -249.8 359.1
C -79.1 -216.2 259.6
C -35.2 -160.7 140.1
C -64.7 223.9 -139.4
C -9.7 317.7 -244.0
C 11.5 345.8 -97.7
H -422.2 -88.5 -135.4
H -11.7 -104.8 -228.1
H -65.0 30.9 -325.8
H 118.1 133.5 29.9
H 125.1 -148.3 -94.3
H 256.3 -68.7 -10.0
H 297.3 -155.8 201.6
H 219.7 -253.5 414.6
H -21.8 -292.5 452.2
H -184.6 -232.9 275.4
H -106.9 -133.5 63.6
H -172.1 228.3 -126.3
H 76.1 283.6 -300.2
H -79.1 379.7 -298.8
H 111.4 332.6 -59.1
H -44.0 426.8 -53.0

Bonds of each atom but hydrogen, with their lengths:
C1: C2 120.5, H16 106.2
C2: C1 120.5, C3 146.5
C3: C2 146.5, C4 151.4, H17 108.8, H18 109.3
C4: C3 151.4, C5 133.7, C13 148.6
C5: C4 133.7, C6 150.1, H19 108.4
C6: C5 150.1, C7 151.3, H20 109.0, H21 109.1
C7: C6 151.3, C8 139.2, C12 139.7
C8: C7 139.2, C9 139.2, H22 108.2
C9: C8 139.2, C10 139.0, H23 108.1
C10: C9 139.0, C11 139.3, H24 108.0
C11: C10 139.3, C12 138.9, H25 108.0
C12: C7 139.7, C11 138.9, H26 108.3
C13: C4 148.6, C14 150.9, C15 149.7, H27 108.3
C14: C13 150.9, C15 150.5, H28 108.1, H29 108.0
C15: C13 149.7, C14 150.5, H30 107.9, H31 107.9

Double bond: C4=C5
Triple bond: C1#C2
Aromatic bonds: C7:C8, C7:C12, C8:C9, C9:C10, C10:C11, C11:C12

SMILES: C#CC/C(=C\Cc1ccccc1)C1CC1

---

30
C14H16
C 541.8 74.7 114.3
C 392.5 86.0 101.0
C 324.0 198.3 146.3
C 185.6 206.5 136.5
C 110.6 102.8 80.5
C -34.8 115.9 72.1
C -119.0 33.1 7.5
C -262.4 52.3 6.0
C -351.8 -25.7 -57.5
C -322.8 -144.4 -139.3
C -415.4 -176.5 -254.3
C -417.5 -262.0 -131.5
C 179.9 -10.3 35.1
C 317.7 -18.1 45.2
H 587.7 172.8 124.0
H 585.2 25.0 27.8
H 568.5 16.5 202.6
H 379.4 280.6 189.6
H 134.5 294.8 172.5
H -77.0 202.0 123.0
H -79.0 -52.3 -45.7
H -299.9 137.0 62.2
H -456.9 -0.2 -48.8
H -218.9 -169.0 -154.6
H -498.3 -109.3 -270.4
H -371.3 -217.0 -344.0
H -501.9 -252.5 -64.7
H -374.7 -360.8 -137.3
H 125.6 -93.4 -7.6
H 368.8 -106.7 9.4

Bonds of each atom but hydrogen, with their lengths:
C1: C2 150.3, H15 108.7, H16 108.8, H17 109.1
C2: C1 150.3, C3 139.1, C14 139.8
C3: C2 139.1, C4 139.0, H18 108.2
C4: C3 139.0, C5 139.7, H19 108.2
C5: C4 139.7, C6 146.2, C13 140.2
C6: C5 146.2, C7 134.6, H20 108.6
C7: C6 134.6, C8 144.7, H21 108.3
C8: C7 144.7, C9 134.6, H22 108.3
C9: C8 134.6, C10 147.0, H23 108.5
C10: C9 147.0, C11 151.1, C12 151.2, H24 107.9
C11: C10 151.1, C12 149.6, H25 107.9, H26 107.8
C12: C10 151.2, C11 149.6, H27 108.1, H28 107.8
C13: C5 140.2, C14 138.4, H29 108.1
C14: C2 139.8, C13 138.4, H30 108.4

Double bonds: C6=C7, C8=C9
Aromatic bonds: C2:C3, C2:C14, C3:C4, C4:C5, C5:C13, C13:C14

SMILES: Cc1ccc(/C=C/C=C\C2CC2)cc1